Calculated positions (Å), a relaxed molecule. Atoms in the order of the SMILES, hydrogens last

**O=[N+]([O-])/C=C\CC(F)(F)F**

| atom | x (Å) | y (Å) | z (Å) |
| --- | --- | --- | --- |
| O1 | 1.82 | 3.12 | 0.16 |
| N2 | 1.01 | 2.22 | -0.02 |
| O3 | -0.08 | 2.35 | -0.56 |
| C4 | 1.41 | 0.90 | 0.45 |
| C5 | 0.65 | -0.19 | 0.33 |
| C6 | -0.71 | -0.31 | -0.28 |
| C7 | -1.23 | -1.71 | -0.17 |
| F8 | -2.44 | -1.83 | -0.73 |
| F9 | -1.34 | -2.10 | 1.11 |
| F10 | -0.42 | -2.59 | -0.78 |
| H11 | 2.38 | 0.91 | 0.90 |
| H12 | 1.09 | -1.09 | 0.73 |
| H13 | -1.43 | 0.36 | 0.20 |
| H14 | -0.70 | -0.03 | -1.34 |

Angles: O1–N2–O3 125°, O1–N2–C4 116°, O3–N2–C4 119°, N2–C4–C5 124°, C4–C5–C6 128°, C5–C6–C7 111°, C6–C7–F8 112°, C6–C7–F9 112°, C6–C7–F10 112°, F8–C7–F9 107°, F8–C7–F10 107°, F9–C7–F10 107°